Proton affinities, calculated (isolated molecules, 298.15 K, ±0.02 eV):

**C1CC2ONCC2N1**

| ion formed | atom | proton affinity (eV) |
| --- | --- | --- |
| C1CC2ONCC2[NH2+]1 | N | 9.692 |
| C1CC2O[NH2+]CC2N1 | N | 9.592 |
| C1CC2[OH+]NCC2N1 | O | 8.596 |

**COCC1COC(=O)C1c1ccc(OC)cc1**

| ion formed | atom | proton affinity (eV) |
| --- | --- | --- |
| COCC1COC(=[OH+])C1c1ccc(OC)cc1 | O | 9.203 |
| COc1ccc(C2C(=O)OCC2C[OH+]C)cc1 | O | 8.710 |
| COCC1COC(=O)C1c1ccc([OH+]C)cc1 | O | 8.191 |

**COCC=C=CC1CC1**

| ion formed | atom | proton affinity (eV) |
| --- | --- | --- |
| C[OH+]CC=C=CC1CC1 | O | 8.714 |

**CC(=O)c1cnc(Br)nc1**

| ion formed | atom | proton affinity (eV) |
| --- | --- | --- |
| CC(=O)c1cnc(Br)[nH+]c1 | N | 8.995 |
| CC(=[OH+])c1cnc(Br)nc1 | O | 8.346 |

**COC=CC1CC1CC(=O)O**

| ion formed | atom | proton affinity (eV) |
| --- | --- | --- |
| COC=CC1CC1CC(O)=[OH+] | O | 9.237 |
| C[OH+]C=CC1CC1CC(=O)O | O | 8.435 |

**CC(C)CN=CS**

| ion formed | atom | proton affinity (eV) |
| --- | --- | --- |
| CC(C)C[NH+]=CS | N | 9.691 |